Geometry (computed, isolated molecules, Å, at the energy minimum)

CC(=O)OC[P@H]c1ccc([N+](=O)[O-])cc1, C9H10NO4P

25
CC(=O)OC[P@H]c1ccc([N+](=O)[O-])cc1
C -2.57 1.33 -0.37
C -1.72 0.46 -1.25
O -1.73 -0.75 -1.26
O -0.91 1.21 -2.03
C -0.00 0.50 -2.87
P 1.73 0.40 -2.22
C 1.38 -0.10 -0.50
C 1.10 0.82 0.51
C 0.80 0.39 1.80
C 0.78 -0.97 2.05
N 0.47 -1.43 3.41
O 0.19 -0.58 4.25
O 0.49 -2.63 3.63
C 1.07 -1.91 1.08
C 1.37 -1.47 -0.20
H -1.95 1.78 0.40
H -3.02 2.13 -0.96
H -3.34 0.72 0.09
H 0.03 1.04 -3.81
H -0.37 -0.51 -3.04
H 1.86 1.78 -1.96
H 1.10 1.88 0.29
H 0.58 1.09 2.59
H 1.04 -2.96 1.33
H 1.60 -2.19 -0.97

Rotational constants (GHz): 0.917, 0.343, 0.296

CC(=O)O[P@H]CCC(=O)O, C5H9O4P

19
CC(=O)O[P@H]CCC(=O)O
C 0.45 -2.59 -1.14
C 0.07 -1.19 -1.54
O -0.94 -0.86 -2.08
O 1.06 -0.31 -1.19
P 0.85 1.34 -1.33
C -0.59 1.68 -0.24
C -0.23 1.70 1.24
C -0.13 0.33 1.85
O -0.53 -0.70 1.36
O 0.45 0.38 3.06
H 0.39 -2.65 -0.06
H -0.25 -3.29 -1.59
H 1.47 -2.80 -1.44
H 0.11 1.37 -2.54
H -0.92 2.68 -0.54
H -1.40 0.99 -0.44
H -1.00 2.22 1.81
H 0.70 2.23 1.43
H 0.45 -0.53 3.40

Rotational constants (GHz): 1.522, 0.901, 0.674

CC(=O)O[P@H]CCN, C4H10NO2P

18
CC(=O)O[P@H]CCN
C 1.72 -0.04 -2.34
C 1.08 0.56 -1.12
O 0.19 1.37 -1.13
O 1.64 0.06 0.00
P 1.16 0.47 1.57
C -0.25 -0.68 1.82
C -1.39 -0.67 0.81
N -2.07 0.61 0.79
H 1.33 0.46 -3.23
H 2.80 0.07 -2.28
H 1.49 -1.10 -2.38
H 0.41 1.62 1.27
H -0.64 -0.41 2.81
H 0.18 -1.68 1.90
H -2.11 -1.43 1.11
H -1.01 -0.98 -0.17
H -1.55 1.26 0.21
H -2.98 0.51 0.37

Rotational constants (GHz): 2.299, 1.299, 1.012